Conformers of CC(C)C/C=C\Br, calculated (isolated molecules, atoms numbered as in the SMILES, hydrogens last, ±0.4 kJ/mol)

conformer	shape	ΔE (kJ/mol)
1	C1-C2-C4-C5 -173°; C2-C4-C5-C6 -115°	0.0
2	C1-C2-C4-C5 64°; C2-C4-C5-C6 -109°	2.5

18
CC(C)C/C=C\Br conformer 1, 0.0 kJ/mol
C 2.045 -0.558 -0.603
C 0.623 -0.019 -0.656
C 0.584 1.442 -0.226
C -0.296 -0.878 0.221
C -1.735 -0.510 0.087
C -2.537 0.002 1.016
Br -1.996 0.379 2.786
H 2.088 -1.599 -0.927
H 2.709 0.023 -1.242
H 2.432 -0.507 0.416
H 0.265 -0.087 -1.689
H 1.225 2.050 -0.864
H 0.939 1.542 0.802
H -0.426 1.848 -0.270
H -0.176 -1.926 -0.067
H 0.018 -0.790 1.262
H -2.192 -0.661 -0.887
H -3.571 0.249 0.841

18
CC(C)C/C=C\Br conformer 2, 2.5 kJ/mol
C 0.990 0.725 1.117
C 0.773 -0.604 0.404
C 1.592 -0.673 -0.880
C -0.721 -0.865 0.149
C -1.354 0.128 -0.770
C -2.237 1.071 -0.456
Br -2.902 1.360 1.287
H 0.443 0.763 2.059
H 2.048 0.879 1.329
H 0.646 1.555 0.499
H 1.114 -1.405 1.064
H 2.656 -0.594 -0.660
H 1.335 0.146 -1.554
H 1.425 -1.612 -1.408
H -0.830 -1.860 -0.290
H -1.250 -0.868 1.101
H -1.071 0.095 -1.817
H -2.656 1.759 -1.173